**Reaction energies, calculated (gas phase, 298.15 K, ±0.5 to 1 kcal/mol)**

reaction	type	heat of reaction (kcal/mol)
CC(C)(C)COC(=O)C(O)O + chlorine (ClCl) ⇌ CC(C)(C)COC(=O)C(O)(O)Cl + hydrogen chloride (Cl)	chlorination of a saturated carbon	-31.7
CC(C)(C)COC(=O)C(O)O + water (O) ⇌ CC(C)(C)CO + O=C(O)C(O)O	hydrolysis of the C(=O)-O bond	6.6
CC(C)(C)COC(=O)C(O)O + methane (C) ⇌ neopentane (CC(C)(C)C) + COC(=O)C(O)O	exchange of groups with methane	5.7
CC(C)(C)COC(=O)C(O)O + methane (C) ⇌ CC(C)(C)COC=O + CC(O)O	exchange of groups with methane	4.5
CC(C)(C)COC(=O)C(O)O ⇌ CC(C)(C)COC(=O)C(=O)O + hydrogen ([H][H])	loss of hydrogen from the alcohol	7.2
CC(C)(C)COC(=O)C(O)O + chlorine (ClCl) ⇌ CC(C)(CCl)COC(=O)C(O)O + hydrogen chloride (Cl)	chlorination of a saturated carbon	-28.0
CSc1cccc(NC(=O)CCN)c1 + chlorine (ClCl) ⇌ CSc1cccc(NC(=O)C(Cl)CN)c1 + hydrogen chloride (Cl)	chlorination of a saturated carbon	-27.3
CSc1cccc(NC(=O)CCN)c1 + nitric acid (O[N+](=O)[O-]) ⇌ CSc1cc(NC(=O)CCN)ccc1[N+](=O)[O-] + water (O)	nitration of the aromatic ring with nitric acid	-25.5
CSc1cccc(NC(=O)CCN)c1 + methane (C) ⇌ CCCN + CSc1cccc(NC=O)c1	exchange of groups with methane	12.1
CSc1cccc(NC(=O)CCN)c1 + chlorine (ClCl) ⇌ NCCC(=O)Nc1cccc(SCCl)c1 + hydrogen chloride (Cl)	chlorination of a saturated carbon	-26.3
CSc1cccc(NC(=O)CCN)c1 + chlorine (ClCl) ⇌ CSc1cc(Cl)cc(NC(=O)CCN)c1 + hydrogen chloride (Cl)	chlorination of the aromatic ring	-29.6
CSc1cccc(NC(=O)CCN)c1 + chlorine (ClCl) ⇌ CSc1cccc(NC(=O)CCN)c1Cl + hydrogen chloride (Cl)	chlorination of the aromatic ring	-27.0
CSc1cccc(NC(=O)CCN)c1 + nitric acid (O[N+](=O)[O-]) ⇌ CSc1cccc(NC(=O)CCN)c1[N+](=O)[O-] + water (O)	nitration of the aromatic ring with nitric acid	-24.9
CSc1cccc(NC(=O)CCN)c1 + methane (C) ⇌ ethylamine (CCN) + CSc1cccc(NC(C)=O)c1	exchange of groups with methane	6.1
COCNOC(C)=O + methane (C) ⇌ ethane (CC) + COCNOC=O	exchange of groups with methane	10.5
COCNOC(C)=O + chlorine (ClCl) ⇌ COCNOC(=O)CCl + hydrogen chloride (Cl)	chlorination of a saturated carbon	-22.4
COCNOC(C)=O + chlorine (ClCl) ⇌ CC(=O)ONCOCCl + hydrogen chloride (Cl)	chlorination of a saturated carbon	-30.6
C=CCN1CCN=N1 + hydrogen ([H][H]) ⇌ CCCN1CCN=N1	hydrogenation of the C=C bond	-30.4
C=CCN1CCN=N1 + 1,3-butadiene (C=CC=C) ⇌ C1=CCC(CN2CCN=N2)CC1	Diels-Alder reaction with 1,3-butadiene	-40.2
C=CCN1CCN=N1 + chlorine (ClCl) ⇌ C=CC(Cl)N1CCN=N1 + hydrogen chloride (Cl)	chlorination of a saturated carbon	-31.7
C=CCN1CCN=N1 + methane (C) ⇌ ethylene (C=C) + CCN1CCN=N1	exchange of groups with methane	4.7
C=CCN1CCN=N1 + hydrogen chloride (Cl) ⇌ CC(Cl)CN1CCN=N1	addition of hydrogen chloride to the C=C bond	-17.3
C=CCN1CCN=N1 + methane (C) ⇌ propene (C=CC) + CN1CCN=N1	exchange of groups with methane	3.7
C=CCN1CCN=N1 + bromine (BrBr) ⇌ BrCC(Br)CN1CCN=N1	addition of bromine to the C=C bond	-29.0
C=CCN1CCN=N1 + chlorine (ClCl) ⇌ C=CCN1N=NCC1Cl + hydrogen chloride (Cl)	chlorination of a saturated carbon	-33.1
N#Cc1ccc(-c2cccc([N+](=O)[O-])c2)cc1 + nitric acid (O[N+](=O)[O-]) ⇌ N#Cc1ccc(-c2cccc([N+](=O)[O-])c2)c([N+](=O)[O-])c1 + water (O)	nitration of the aromatic ring with nitric acid	-23.0
N#Cc1ccc(-c2cccc([N+](=O)[O-])c2)cc1 + methane (C) ⇌ hydrogen cyanide (C#N) + Cc1ccc(-c2cccc([N+](=O)[O-])c2)cc1	exchange of groups with methane	8.0
N#Cc1ccc(-c2cccc([N+](=O)[O-])c2)cc1 + 3 hydrogen ([H][H]) ⇌ N#Cc1ccc(-c2cccc(N)c2)cc1 + 2 water (O)	reduction of the nitro group with hydrogen	-110.5
N#Cc1ccc(-c2cccc([N+](=O)[O-])c2)cc1 + nitric acid (O[N+](=O)[O-]) ⇌ N#Cc1ccc(-c2cccc([N+](=O)[O-])c2[N+](=O)[O-])cc1 + water (O)	nitration of the aromatic ring with nitric acid	-17.0
N#Cc1ccc(-c2cccc([N+](=O)[O-])c2)cc1 + chlorine (ClCl) ⇌ N#Cc1ccc(-c2ccc(Cl)c([N+](=O)[O-])c2)cc1 + hydrogen chloride (Cl)	chlorination of the aromatic ring	-22.0
N#Cc1ccc(-c2cccc([N+](=O)[O-])c2)cc1 + water (O) ⇌ NC(=O)c1ccc(-c2cccc([N+](=O)[O-])c2)cc1	addition of water to the C≡N bond	-18.0
N#Cc1ccc(-c2cccc([N+](=O)[O-])c2)cc1 + chlorine (ClCl) ⇌ N#Cc1ccc(-c2cccc([N+](=O)[O-])c2Cl)cc1 + hydrogen chloride (Cl)	chlorination of the aromatic ring	-20.2
OB(O)C1CSCS1 + hydrogen peroxide (OO) ⇌ O=S1CSC(B(O)O)C1 + water (O)	oxidation of the sulfur atom with hydrogen peroxide	-55.3
OB(O)C1CSCS1 + chlorine (ClCl) ⇌ OB(O)C1CSC(Cl)S1 + hydrogen chloride (Cl)	chlorination of a saturated carbon	-27.4
OB(O)C1CSCS1 + hydrogen peroxide (OO) ⇌ O=S1CSCC1B(O)O + water (O)	oxidation of the sulfur atom with hydrogen peroxide	-55.4
OB(O)C1CSCS1 + chlorine (ClCl) ⇌ OB(O)C1SCSC1Cl + hydrogen chloride (Cl)	chlorination of a saturated carbon	-28.5
CCc1cccc(C(=O)CC(C)=O)c1 + chlorine (ClCl) ⇌ CCc1cccc(C(=O)CC(C)=O)c1Cl + hydrogen chloride (Cl)	chlorination of the aromatic ring	-24.4
CCc1cccc(C(=O)CC(C)=O)c1 + methane (C) ⇌ 2-butanone (CCC(C)=O) + CCc1cccc(C=O)c1	exchange of groups with methane	7.4
CCc1cccc(C(=O)CC(C)=O)c1 + methylamine (CN) ⇌ CCc1cccc(C(CC(C)=O)=NC)c1 + water (O)	imine formation with methylamine	0.4
CCc1cccc(C(=O)CC(C)=O)c1 + methylamine (CN) ⇌ CCc1cccc(C(=O)CC(C)=NC)c1 + water (O)	imine formation with methylamine	-1.3
CCc1cccc(C(=O)CC(C)=O)c1 + chlorine (ClCl) ⇌ CCc1cccc(C(=O)C(Cl)C(C)=O)c1 + hydrogen chloride (Cl)	chlorination of a saturated carbon	-24.4
CCc1cccc(C(=O)CC(C)=O)c1 + water (O) ⇌ CCc1cccc(C(O)(O)CC(C)=O)c1	hydration of the carbonyl group	-6.0
CCc1cccc(C(=O)CC(C)=O)c1 + chlorine (ClCl) ⇌ CCc1cccc(C(=O)CC(=O)CCl)c1 + hydrogen chloride (Cl)	chlorination of a saturated carbon	-25.1
CCc1cccc(C(=O)CC(C)=O)c1 + hydroxylamine (NO) ⇌ CCc1cccc(C(CC(C)=O)=NO)c1 + water (O)	oxime formation	-10.7
C#Cc1ccc(CN)o1 + hydrogen ([H][H]) ⇌ C=Cc1ccc(CN)o1	hydrogenation of the C#C bond to C=C	-44.1
C#Cc1ccc(CN)o1 + nitric acid (O[N+](=O)[O-]) ⇌ C#Cc1cc([N+](=O)[O-])c(CN)o1 + water (O)	nitration of the aromatic ring with nitric acid	-27.7
C#Cc1ccc(CN)o1 + nitric acid (O[N+](=O)[O-]) ⇌ C#Cc1oc(CN)cc1[N+](=O)[O-] + water (O)	nitration of the aromatic ring with nitric acid	-25.3
C#Cc1ccc(CN)o1 + chlorine (ClCl) ⇌ C#Cc1ccc(C(N)Cl)o1 + hydrogen chloride (Cl)	chlorination of a saturated carbon	-32.3
C#Cc1ccc(CN)o1 + chlorine (ClCl) ⇌ C#Cc1oc(CN)cc1Cl + hydrogen chloride (Cl)	chlorination of the aromatic ring	-26.2
C#Cc1ccc(CN)o1 + methane (C) ⇌ C#Cc1ccc(C)o1 + methylamine (CN)	exchange of groups with methane	3.7
C#Cc1ccc(CN)o1 + methane (C) ⇌ acetylene (C#C) + Cc1ccc(CN)o1	exchange of groups with methane	5.5
C#Cc1ccc(CN)o1 + chlorine (ClCl) ⇌ C#Cc1cc(Cl)c(CN)o1 + hydrogen chloride (Cl)	chlorination of the aromatic ring	-26.3
CC(=O)C=Cc1ccncc1 + nitric acid (O[N+](=O)[O-]) ⇌ CC(=O)C=Cc1ccnc([N+](=O)[O-])c1 + water (O)	nitration of the aromatic ring with nitric acid	-28.1
CC(=O)C=Cc1ccncc1 + hydroxylamine (NO) ⇌ CC(C=Cc1ccncc1)=NO + water (O)	oxime formation	-12.8
CC(=O)C=Cc1ccncc1 + nitric acid (O[N+](=O)[O-]) ⇌ CC(=O)C=Cc1ccncc1[N+](=O)[O-] + water (O)	nitration of the aromatic ring with nitric acid	-25.0
CC(=O)C=Cc1ccncc1 + water (O) ⇌ CC(=O)C(O)Cc1ccncc1	addition of water to the C=C bond	-8.5
CC(=O)C=Cc1ccncc1 + chlorine (ClCl) ⇌ O=C(C=Cc1ccncc1)CCl + hydrogen chloride (Cl)	chlorination of a saturated carbon	-24.7
CC(=O)C=Cc1ccncc1 + water (O) ⇌ CC(O)(O)C=Cc1ccncc1	hydration of the carbonyl group	-3.3
CC(=O)C=Cc1ccncc1 + hydrogen ([H][H]) ⇌ CC(O)C=Cc1ccncc1	hydrogenation of the C=O bond	-12.7
O=C(NCC1CC1)OCO + chlorine (ClCl) ⇌ O=C(NCC1CC1)OC(O)Cl + hydrogen chloride (Cl)	chlorination of a saturated carbon	-30.9
O=C(NCC1CC1)OCO ⇌ O=COC(=O)NCC1CC1 + hydrogen ([H][H])	loss of hydrogen from the alcohol	13.4
O=C(NCC1CC1)OCO + water (O) ⇌ aminomethylcyclopropane (NCC1CC1) + O=C(O)OCO	hydrolysis of the C(=O)-N bond	9.8
O=C(NCC1CC1)OCO + chlorine (ClCl) ⇌ O=C(NCC1CC1Cl)OCO + hydrogen chloride (Cl)	chlorination of a saturated carbon	-28.5
O=C(NCC1CC1)OCO + hydrogen ([H][H]) ⇌ CC(C)CNC(=O)OCO	opening of the three-membered ring with hydrogen	-38.2
O=C(NCC1CC1)OCO + water (O) ⇌ O=C(O)NCC1CC1 + OCO	hydrolysis of the C(=O)-O bond	3.7
O=C(NCC1CC1)OCO + methane (C) ⇌ methylcyclopropane (CC1CC1) + CNC(=O)OCO	exchange of groups with methane	5.0
O=C(NCC1CC1)OCO + hydrogen ([H][H]) ⇌ CCCCNC(=O)OCO	opening of the three-membered ring with hydrogen	-36.2
O=C(CC(F)(F)F)c1cccc(F)c1 + methane (C) ⇌ Cc1cccc(F)c1 + O=CCC(F)(F)F	exchange of groups with methane	8.9
O=C(CC(F)(F)F)c1cccc(F)c1 + methane (C) ⇌ CCC(=O)c1cccc(F)c1 + fluoroform (FC(F)F)	exchange of groups with methane	4.6
O=C(CC(F)(F)F)c1cccc(F)c1 + nitric acid (O[N+](=O)[O-]) ⇌ O=C(CC(F)(F)F)c1cc(F)cc([N+](=O)[O-])c1 + water (O)	nitration of the aromatic ring with nitric acid	-27.5
O=C(CC(F)(F)F)c1cccc(F)c1 + nitric acid (O[N+](=O)[O-]) ⇌ O=C(CC(F)(F)F)c1cc(F)ccc1[N+](=O)[O-] + water (O)	nitration of the aromatic ring with nitric acid	-24.4
O=C(CC(F)(F)F)c1cccc(F)c1 + methylamine (CN) ⇌ CN=C(CC(F)(F)F)c1cccc(F)c1 + water (O)	imine formation with methylamine	-1.4
O=C(CC(F)(F)F)c1cccc(F)c1 + hydrogen ([H][H]) ⇌ OC(CC(F)(F)F)c1cccc(F)c1	hydrogenation of the C=O bond	-16.0
O=C(CC(F)(F)F)c1cccc(F)c1 + hydrogen cyanide (C#N) ⇌ N#CC(O)(CC(F)(F)F)c1cccc(F)c1	addition of hydrogen cyanide to the carbonyl group	-7.4
O=C(CC(F)(F)F)c1cccc(F)c1 + methanol (CO) ⇌ COC(O)(CC(F)(F)F)c1cccc(F)c1	addition of methanol to the carbonyl group	-9.6
C#Cc1nnc(C=C)s1 + water (O) ⇌ C#Cc1nnc(C(C)O)s1	addition of water to the C=C bond	-9.6
C#Cc1nnc(C=C)s1 + water (O) ⇌ C#Cc1nnc(CCO)s1	addition of water to the C=C bond	-9.2
C#Cc1nnc(C=C)s1 + hydrogen ([H][H]) ⇌ C#Cc1nnc(CC)s1	hydrogenation of the C=C bond	-28.9
C#Cc1nnc(C=C)s1 + hydrogen chloride (Cl) ⇌ C#Cc1nnc(CCCl)s1	addition of hydrogen chloride to the C=C bond	-12.4
C#Cc1nnc(C=C)s1 + hydrogen chloride (Cl) ⇌ C#Cc1nnc(C(C)Cl)s1	addition of hydrogen chloride to the C=C bond	-12.7
C#Cc1nnc(C=C)s1 + hydrogen bromide (Br) ⇌ C#Cc1nnc(CCBr)s1	addition of hydrogen bromide to the C=C bond	-14.5
C#Cc1nnc(C=C)s1 + hydrogen ([H][H]) ⇌ C=Cc1nnc(C=C)s1	hydrogenation of the C#C bond to C=C	-45.8
C#Cc1nnc(C=C)s1 + methane (C) ⇌ acetylene (C#C) + C=Cc1nnc(C)s1	exchange of groups with methane	2.5